One bond to hydrogen stretched or pressed: computed positions (bohr) and forces (hartree/bohr, ±0.00018); atoms in the order of the SMILES, hydrogens last

molecule                          bond     relaxed length (bohr)  length (bohr)  force on H, away from its neighbour (hartree/bohr)  energy above the relaxed shape (hartree)
C=C[C@H](COC)O/C=C\C#CC           C1–H14   2.043                  2.657          -0.0939                                             0.0389
COC(=O)/C(O)=C/C(=O)C[S@](C)=O    O6–H17   1.871                  1.721          0.0791                                              0.0053
C[C@H](CC(F)(F)F)OC(=O)CC#N       C11–H20  2.050                  2.665          -0.0902                                             0.0372
C#CC/C=C/C=C/c1cccs1              C11–H22  2.035                  1.872          0.0779                                              0.0058
COCC(=O)/C=C(\N)O                 C1–H10   2.067                  2.688          -0.0823                                             0.0349
OCCOCc1ccc(C(F)(F)F)cc1           C5–H22   2.058                  2.677          -0.0856                                             0.0360
CC(=O)[C@@H]1CC[C@@H](C(N)=O)CC1  C11–H25  2.062                  2.682          -0.0859                                             0.0360

C=C[C@H](COC)O/C=C\C#CC:

{"atoms": ["C", "C", "C", "C", "O", "C", "O", "C", "C", "C", "C", "C", "H", "H", "H", "H", "H", "H", "H", "H", "H", "H", "H", "H", "H", "H"],
 "positions": [[2.873, -1.361, -3.74], [3.527, -1.967, -1.386], [2.384, -0.806, 0.932], [0.9, -2.725, 2.467], [2.599, -4.604, 3.269], [1.359, -6.51, 4.654], [0.635, 1.145, 0.345], [1.687, 3.39, -0.269], [0.326, 5.296, -1.229], [-2.301, 5.137, -1.763], [-4.533, 5.029, -2.236], [-7.229, 4.88, -2.79], [3.747, -2.288, -5.334], [1.038, 0.495, -4.237], [4.931, -3.411, -1.026], [3.885, -0.049, 2.139], [0.024, -1.775, 4.084], [-0.599, -3.531, 1.288], [-0.071, -7.454, 3.499], [2.779, -7.876, 5.227], [0.444, -5.731, 6.337], [3.696, 3.575, 0.078], [1.304, 7.046, -1.612], [-8.34, 5.633, -1.231], [-7.8, 2.927, -3.098], [-7.689, 5.956, -4.481]],
 "forces": [[-0.0553, 0.056, -0.0131], [-0.0064, 0.0062, -0.0028], [-0.0011, 0.0008, 0.0005], [-0.0003, 0.0002, 0.0], [0.0003, 0.0003, -0.0003], [0.0, -0.0005, 0.0007], [0.0006, 0.0, 0.0014], [0.0, -0.0008, 0.0007], [-0.0004, 0.0006, 0.0001], [0.0008, -0.0001, 0.0001], [-0.0005, -0.0001, -0.0001], [0.0001, -0.0002, -0.0002], [-0.0031, 0.003, -0.0027], [0.0647, -0.0658, 0.0174], [0.0004, -0.0003, -0.0012], [0.0003, 0.0002, 0.0001], [0.0003, -0.0001, -0.0001], [-0.0001, 0.0, -0.0001], [-0.0001, -0.0001, -0.0001], [-0.0001, 0.0002, -0.0001], [0.0001, 0.0, -0.0002], [0.0002, 0.0001, -0.0001], [0.0, 0.0, 0.0], [-0.0001, 0.0001, 0.0002], [0.0, 0.0, 0.0], [0.0, 0.0, -0.0001]]}

COC(=O)/C(O)=C/C(=O)C[S@](C)=O:

{"atoms": ["C", "O", "C", "O", "C", "O", "C", "C", "O", "C", "S", "C", "O", "H", "H", "H", "H", "H", "H", "H", "H", "H", "H"],
 "positions": [[4.051, -6.742, 4.814], [2.288, -4.723, 4.409], [1.959, -4.115, 1.998], [2.994, -5.114, 0.237], [0.116, -1.976, 1.683], [-0.954, -1.136, 3.771], [-0.334, -1.037, -0.662], [-2.077, 1.04, -0.984], [-3.208, 1.995, 0.83], [-2.425, 2.116, -3.586], [-0.112, 4.622, -4.202], [-1.649, 6.996, -2.334], [-0.472, 5.341, -6.875], [4.146, -6.98, 6.844], [3.379, -8.457, 3.904], [5.886, -6.24, 4.045], [-2.002, 0.135, 3.273], [0.643, -1.859, -2.249], [-2.033, 0.726, -5.05], [-4.3, 2.923, -3.822], [-0.449, 8.661, -2.384], [-1.886, 6.321, -0.407], [-3.469, 7.398, -3.206]],
 "forces": [[-0.0002, -0.0006, -0.0001], [-0.0003, 0.0004, -0.0001], [-0.0007, 0.0008, 0.001], [0.0005, -0.0005, -0.001], [0.0034, -0.0029, -0.0049], [0.0468, -0.057, 0.0225], [0.0013, -0.0018, 0.0021], [-0.0037, 0.0037, 0.0028], [0.0018, -0.0013, -0.0041], [0.0007, -0.0004, -0.0006], [-0.0003, -0.0001, 0.0006], [-0.0001, -0.0002, 0.0001], [0.0, 0.0001, -0.0007], [0.0, 0.0, 0.0001], [0.0001, 0.0003, 0.0001], [0.0002, 0.0, 0.0], [-0.0497, 0.0592, -0.0178], [0.0001, -0.0002, 0.0002], [-0.0001, 0.0002, -0.0001], [-0.0002, 0.0001, 0.0], [0.0002, 0.0002, -0.0001], [0.0, -0.0001, 0.0], [0.0001, 0.0, 0.0]]}

C[C@H](CC(F)(F)F)OC(=O)CC#N:

{"atoms": ["C", "C", "C", "C", "F", "F", "F", "O", "C", "O", "C", "C", "N", "H", "H", "H", "H", "H", "H", "H", "H"],
 "positions": [[1.856, 3.512, 0.857], [0.557, 1.017, 1.368], [2.36, -0.937, 2.437], [1.067, -3.193, 3.592], [-0.45, -2.507, 5.502], [-0.36, -4.465, 1.938], [2.761, -4.818, 4.527], [-0.354, -0.018, -0.992], [-2.635, 0.747, -1.744], [-3.977, 2.196, -0.628], [-3.377, -0.54, -4.199], [-1.365, -0.475, -6.087], [0.213, -0.396, -7.594], [0.539, 4.832, -0.004], [2.529, 4.325, 2.624], [3.458, 3.238, -0.404], [-1.06, 1.288, 2.61], [3.635, -1.604, 0.966], [3.487, -0.083, 3.931], [-5.563, 0.655, -5.145], [-3.828, -2.505, -3.774]],
 "forces": [[-0.0003, -0.0006, 0.0001], [0.0003, 0.0001, 0.0003], [0.0003, -0.0001, 0.0002], [-0.0008, -0.0004, -0.0002], [0.0001, 0.0, -0.0001], [0.0004, 0.0003, 0.0003], [0.0002, 0.0, 0.0], [-0.0001, -0.001, -0.0016], [-0.0062, 0.0046, -0.0016], [0.001, -0.0001, 0.0012], [-0.0584, 0.0335, -0.0288], [-0.0064, 0.0019, 0.0007], [0.0006, -0.0002, -0.0001], [-0.0002, 0.0002, -0.0002], [0.0001, 0.0001, 0.0], [0.0001, 0.0001, -0.0001], [-0.0001, 0.0001, 0.0], [-0.0001, 0.0, 0.0], [-0.0001, 0.0001, 0.0], [0.074, -0.0403, 0.0321], [-0.0044, 0.0017, -0.0021]]}

C#CC/C=C/C=C/c1cccs1:

{"atoms": ["C", "C", "C", "C", "C", "C", "C", "C", "C", "C", "C", "S", "H", "H", "H", "H", "H", "H", "H", "H", "H", "H"],
 "positions": [[4.822, 4.052, 6.657], [3.906, 5.146, 4.881], [2.79, 6.453, 2.722], [1.386, 4.763, 0.921], [1.11, 2.26, 1.165], [-0.264, 0.723, -0.629], [-0.543, -1.794, -0.379], [-1.889, -3.441, -2.097], [-2.186, -6.01, -1.859], [-3.608, -7.101, -3.854], [-4.372, -5.345, -5.584], [-3.372, -2.368, -4.796], [5.638, 3.105, 8.226], [1.511, 7.92, 3.416], [4.283, 7.448, 1.698], [0.548, 5.711, -0.692], [1.947, 1.313, 2.779], [-1.096, 1.68, -2.241], [0.299, -2.727, 1.24], [-1.403, -7.063, -0.297], [-4.041, -9.088, -4.002], [-5.379, -5.616, -7.139]],
 "forces": [[0.0, 0.0001, -0.0002], [0.0002, -0.0002, 0.0003], [0.0002, 0.0002, 0.0001], [-0.0002, 0.0003, -0.0003], [0.0003, -0.0001, 0.0004], [-0.0001, -0.001, 0.0002], [0.0001, 0.0008, -0.0001], [0.0, -0.0004, 0.0002], [-0.0002, -0.0001, -0.0002], [0.0008, 0.0016, 0.0005], [0.0409, 0.0102, 0.0635], [0.0003, -0.0002, 0.0005], [-0.0001, 0.0002, -0.0002], [0.0002, -0.0002, -0.0001], [-0.0001, -0.0001, 0.0001], [0.0001, -0.0001, 0.0001], [-0.0001, 0.0001, -0.0003], [-0.0001, 0.0003, -0.0003], [0.0001, -0.0001, 0.0002], [0.0002, 0.0, 0.0002], [-0.0001, -0.0001, -0.0001], [-0.0419, -0.0111, -0.0647]]}

COCC(=O)/C=C(\N)O:

{"atoms": ["C", "O", "C", "C", "O", "C", "C", "N", "O", "H", "H", "H", "H", "H", "H", "H", "H", "H"],
 "positions": [[-3.01, 4.268, -3.113], [-1.65, 2.198, -2.141], [-1.305, 2.421, 0.486], [0.15, 0.211, 1.574], [0.52, 0.241, 3.89], [0.988, -1.724, -0.095], [2.317, -3.762, 0.823], [2.917, -4.081, 3.24], [3.146, -5.646, -0.668], [-5.456, 4.428, -2.009], [-3.197, 3.982, -5.136], [-2.01, 6.045, -2.766], [-3.125, 2.517, 1.469], [-0.257, 4.146, 0.95], [0.567, -1.595, -2.082], [2.313, -2.703, 4.432], [3.869, -5.625, 3.779], [2.651, -5.281, -2.377]],
 "forces": [[-0.0545, -0.0037, 0.0298], [-0.01, 0.0089, -0.0021], [0.0016, 0.0005, 0.0021], [0.0006, -0.0009, 0.0], [-0.0002, 0.0004, -0.0006], [0.0, -0.0001, 0.0003], [0.0, -0.0001, -0.0005], [-0.0001, 0.0001, 0.0], [-0.0003, 0.0005, -0.0006], [0.0749, -0.0038, -0.034], [-0.0056, -0.0009, 0.0019], [-0.006, -0.0002, 0.0041], [-0.0005, 0.0, -0.0012], [-0.0003, -0.0002, -0.0001], [0.0002, -0.0001, -0.0001], [0.0, -0.0001, 0.0], [0.0001, 0.0, 0.0001], [0.0002, -0.0002, 0.0009]]}

OCCOCc1ccc(C(F)(F)F)cc1:

{"atoms": ["O", "C", "C", "O", "C", "C", "C", "C", "C", "C", "F", "F", "F", "C", "C", "H", "H", "H", "H", "H", "H", "H", "H", "H", "H", "H"],
 "positions": [[3.936, 7.497, 2.993], [1.845, 6.655, 1.559], [1.147, 3.969, 2.204], [3.276, 2.452, 1.605], [2.937, -0.112, 2.263], [0.986, -1.415, 0.643], [1.025, -1.083, -1.972], [-0.752, -2.268, -3.487], [-2.577, -3.815, -2.392], [-4.564, -5.0, -4.026], [-5.5, -7.113, -3.008], [-6.522, -3.43, -4.389], [-3.675, -5.594, -6.316], [-2.632, -4.169, 0.207], [-0.853, -2.954, 1.715], [5.236, 6.248, 2.788], [0.272, 7.904, 1.998], [2.238, 6.783, -0.468], [-0.509, 3.371, 1.121], [0.726, 3.804, 4.224], [2.414, -0.28, 4.259], [5.33, -1.265, 1.93], [2.443, 0.13, -2.804], [-0.721, -2.007, -5.513], [-4.053, -5.368, 1.046], [-0.908, -3.207, 3.743]],
 "forces": [[-0.0007, -0.0002, -0.0002], [0.0013, -0.0003, -0.0001], [-0.0017, 0.0, 0.0014], [0.0049, -0.0078, -0.0008], [0.0602, -0.0265, -0.0117], [0.0073, -0.0002, 0.0002], [-0.0007, 0.0004, -0.0009], [0.0001, 0.0005, -0.0005], [0.0, -0.0002, 0.0006], [-0.0001, -0.0002, -0.0002], [0.0, -0.0001, 0.0003], [-0.0002, 0.0001, -0.0001], [0.0002, 0.0, -0.0001], [0.0002, 0.0008, -0.0002], [0.0001, -0.0005, 0.0008], [0.0003, -0.0001, -0.0001], [-0.0001, -0.0001, 0.0], [-0.0001, 0.0001, 0.0004], [-0.0003, 0.0, -0.0002], [-0.0002, 0.0001, 0.0], [0.0054, -0.0019, -0.0005], [-0.0765, 0.0366, 0.0113], [0.0004, -0.0002, 0.0], [0.0, 0.0, 0.0003], [-0.0001, 0.0, 0.0001], [0.0002, -0.0002, 0.0001]]}

CC(=O)[C@@H]1CC[C@@H](C(N)=O)CC1:

{"atoms": ["C", "C", "O", "C", "C", "C", "C", "C", "N", "O", "C", "C", "H", "H", "H", "H", "H", "H", "H", "H", "H", "H", "H", "H", "H", "H", "H"],
 "positions": [[-6.419, -2.408, 2.378], [-5.045, -0.179, 1.259], [-6.17, 1.631, 0.419], [-2.185, -0.337, 1.194], [-0.956, 2.261, 1.376], [1.911, 2.069, 1.187], [2.715, 0.757, -1.262], [5.566, 0.486, -1.297], [6.805, 1.947, -3.008], [6.68, -0.927, 0.137], [1.476, -1.841, -1.466], [-1.39, -1.651, -1.267], [-8.425, -2.288, 1.966], [-6.139, -2.4, 4.422], [-5.644, -4.18, 1.669], [-1.56, -1.514, 2.777], [-1.491, 3.172, 3.148], [-1.7, 3.444, -0.142], [2.757, 3.948, 1.292], [2.662, 0.976, 2.77], [2.106, 1.919, -2.863], [8.699, 1.866, -3.068], [5.883, 3.102, -4.187], [2.002, -2.736, -3.248], [2.445, -3.382, 0.503], [-2.139, -0.558, -2.853], [-2.225, -3.536, -1.38]],
 "forces": [[-0.0003, -0.0001, 0.0001], [-0.0003, -0.0001, 0.0], [0.0001, 0.0001, -0.0001], [-0.0007, 0.0007, 0.0001], [-0.0001, 0.0005, -0.0002], [-0.0001, 0.0004, 0.0006], [0.0014, -0.005, 0.0062], [0.0023, -0.0016, 0.0012], [-0.0003, 0.0003, -0.0004], [0.0001, 0.0019, -0.001], [0.0223, -0.0379, 0.0504], [0.0025, -0.0045, 0.0053], [0.0002, 0.0, 0.0], [0.0001, 0.0, -0.0001], [0.0, 0.0001, 0.0], [0.0003, -0.0003, -0.0003], [0.0001, -0.0003, -0.0003], [0.0001, -0.0001, 0.0002], [-0.0001, 0.0, -0.0002], [0.0001, 0.0, -0.0006], [-0.0008, -0.0011, -0.0008], [0.0, -0.0001, 0.0002], [0.0, 0.0, 0.0], [0.0021, -0.0037, 0.0038], [-0.0305, 0.0497, -0.0631], [0.0011, 0.0006, -0.0008], [0.0003, 0.0007, -0.0002]]}